**Proton affinities (computed, gas phase, 298.15 K, ±2 kJ/mol)**

**CN=C(Cc1ccc(Cl)cc1)OC**

ion formed,atom,proton affinity (kJ/mol)
C[NH+]=C(Cc1ccc(Cl)cc1)OC,N,976.0

**CN=C(Cc1ccccc1)OC**

ion formed,atom,proton affinity (kJ/mol)
C[NH+]=C(Cc1ccccc1)OC,N,987.1
CN=C(Cc1ccccc1)[OH+]C,O,819.7